Vibrations (calculated, gas phase, harmonic)

CC(C)(COC(F)(F)F)n1cccn1, C8H11F3N2O:

Frequencies (harmonic, cm-1): 14, 36, 43, 102, 129, 179, 222, 229, 242, 296, 306, 345, 359, 440, 445, 495, 510, 602, 626, 631, 637, 681, 700, 757, 848, 868, 898, 905, 932, 940, 964, 974, 1013, 1056, 1069, 1101, 1107, 1193, 1199, 1209, 1243, 1260, 1276, 1290, 1317, 1349, 1361, 1406, 1418, 1441, 1444, 1474, 1490, 1501, 1508, 1514, 1529, 1553, 3048, 3052, 3065, 3126, 3131, 3135, 3146, 3148, 3253, 3273, 3292
Zero-point energy: 5.291 eV
Entropy at 298.15 K (vibrations below 60 cm^-1 counted as 60): 476.4 J/(mol K)
Rotational constants (GHz): 1.057, 0.470, 0.405

CC(C)(COCC(F)(F)F)c1ccccc1, C12H15F3O:

Frequencies (harmonic, cm-1): 22, 31, 47, 59, 104, 114, 152, 194, 234, 236, 254, 313, 326, 334, 354, 363, 401, 413, 446, 462, 542, 549, 558, 626, 629, 680, 713, 743, 776, 854, 859, 882, 931, 951, 965, 990, 998, 1006, 1007, 1018, 1047, 1052, 1069, 1108, 1132, 1174, 1186, 1196, 1204, 1211, 1216, 1253, 1295, 1305, 1314, 1322, 1332, 1360, 1399, 1404, 1425, 1478, 1479, 1492, 1501, 1502, 1510, 1522, 1525, 1536, 1629, 1652, 2982, 3011, 3028, 3038, 3044, 3059, 3112, 3120, 3130, 3136, 3177, 3184, 3194, 3206, 3214
Zero-point energy: 6.856 eV
Entropy at 298.15 K (vibrations below 60 cm^-1 counted as 60): 524.1 J/(mol K)
Rotational constants (GHz): 1.371, 0.200, 0.196

CC(C)(COCc1cccc2c[nH]nc12)c1ncsn1, C14H16N4OS:

Frequencies (harmonic, cm-1): 13, 15, 34, 56, 69, 115, 143, 166, 178, 202, 217, 221, 230, 268, 281, 308, 324, 340, 373, 463, 479, 509, 516, 532, 552, 568, 578, 602, 636, 677, 677, 748, 753, 766, 771, 808, 824, 852, 860, 871, 886, 918, 950, 953, 955, 967, 981, 1001, 1023, 1041, 1059, 1068, 1075, 1091, 1172, 1184, 1190, 1203, 1219, 1250, 1265, 1272, 1278, 1290, 1302, 1337, 1346, 1380, 1393, 1399, 1418, 1426, 1434, 1450, 1474, 1489, 1493, 1502, 1506, 1509, 1511, 1521, 1535, 1574, 1611, 1676, 2978, 2984, 3008, 3035, 3037, 3043, 3112, 3120, 3126, 3145, 3183, 3200, 3209, 3229, 3271, 3670
Zero-point energy: 7.844 eV
Entropy at 298.15 K (vibrations below 60 cm^-1 counted as 60): 570.6 J/(mol K)
Rotational constants (GHz): 0.597, 0.158, 0.142